Bonds broken and formed (calculated, gas phase, 298.15 K, bond dissociation enthalpies in kJ/mol, machine-learned potential, ±2 kJ/mol):

COP(=O)(CC=O)OC + Cl → CCl + COP(=O)(O)CC=O
Broken: C-O in COP(=O)(CC=O)OC 383, Cl-H in Cl 431
Formed: C-Cl in CCl 350, O-H in COP(=O)(O)CC=O 488
ΔH = 814 - 838 = -24 kJ/mol

COP(=O)(CCCO)OC + OO → COO + COP(=O)(O)CCCO
Broken: O-P in COP(=O)(CCCO)OC 460, O-O in OO 210
Formed: O-O in COO 184, P-O in COP(=O)(O)CCCO 504
ΔH = 670 - 688 = -18 kJ/mol

COP(=O)(CCF)OC + BrBr → FCBr + COP(=O)(CBr)OC
Broken: C-C in COP(=O)(CCF)OC 384, Br-Br in BrBr 192
Formed: C-Br in FCBr 292, C-Br in COP(=O)(CBr)OC 283
ΔH = 576 - 575 = 1 kJ/mol